Reaction enthalpies from bond strengths (calculated, gas phase, 298.15 K, bond dissociation enthalpies in kJ/mol, ±2 kJ/mol)

NC(=O)CCCc1ccc([N+](=O)[O-])cc1 + Cl -> O=[N+]([O-])c1ccc(CCl)cc1 + CCC(N)=O
Broken: C-C in NC(=O)CCCc1ccc([N+](=O)[O-])cc1 328, Cl-H in Cl 431
Formed: C-Cl in O=[N+]([O-])c1ccc(CCl)cc1 293, C-H in CCC(N)=O 425
ΔH = 759 - 718 = 41 kJ/mol

CCC#CCSC + CCl -> CC#CCC + CSCCl
Broken: C-C in CCC#CCSC 484, C-Cl in CCl 350
Formed: C-C in CC#CCC 523, C-Cl in CSCCl 318
ΔH = 834 - 841 = -7 kJ/mol